## Computed proton affinities (isolated molecules, 298.15 K, from a machine-learned potential, ±0.5 kcal/mol)

### CSC1CC(=O)N([N+](=O)[O-])C1

ion formed,atom,proton affinity (kcal/mol)
CSC1CC(=[OH+])N([N+](=O)[O-])C1,O,201.2
C[SH+]C1CC(=O)N([N+](=O)[O-])C1,S,187.7

### CSC1CNC(=O)C1

ion formed,atom,proton affinity (kcal/mol)
CSC1CNC(=[OH+])C1,O,213.2
C[SH+]C1CNC(=O)C1,S,196.9

### CSN1CC(Br)CC1=O

ion formed,atom,proton affinity (kcal/mol)
CSN1CC(Br)CC1=[OH+],O,209.8
C[SH+]N1CC(Br)CC1=O,S,197.6